**Calculated enthalpies of isomers (isolated molecules, 298.15 K)**

C9H14O3S (±1 kJ/mol):

{"isomer": "CS[C@H]1CCC(=O)[C@@H](OC(C)=O)C1", "delta_h_relative_to_the_lowest_isomer_listed_kj_per_mol": 0}
{"isomer": "CS[C@H]1CCC(=O)[C@H](OC(C)=O)C1", "delta_h_relative_to_the_lowest_isomer_listed_kj_per_mol": 0}

C7H11NO2 (±0.8 kJ/mol):

{"isomer": "O=[N+]([O-])C/C=C\\C1CCC1", "delta_h_relative_to_the_lowest_isomer_listed_kj_per_mol": 5}
{"isomer": "O=[N+]([O-])C/C=C/C1CCC1", "delta_h_relative_to_the_lowest_isomer_listed_kj_per_mol": 0}

C8H12F2O2 (±2 kJ/mol):

{"isomer": "C=C[C@H](OC(=O)CCC)C(F)F", "delta_h_relative_to_the_lowest_isomer_listed_kj_per_mol": 0}
{"isomer": "CC#CC(CC(F)F)(OC)OC", "delta_h_relative_to_the_lowest_isomer_listed_kj_per_mol": 205}
{"isomer": "O=C(CC1CCC1)OCC(F)F", "delta_h_relative_to_the_lowest_isomer_listed_kj_per_mol": 22}

C6H9NO6S (±1 kJ/mol):

{"isomer": "CS(=O)(=O)CC(=O)O/N=C/CC(=O)O", "delta_h_relative_to_the_lowest_isomer_listed_kj_per_mol": 8}
{"isomer": "CS(=O)(=O)CC(=O)O/N=C\\CC(=O)O", "delta_h_relative_to_the_lowest_isomer_listed_kj_per_mol": 0}

C5H5ClF2O (±1.7 kJ/mol):

{"isomer": "O=C[C@H](Cl)/C=C/C(F)F", "delta_h_relative_to_the_lowest_isomer_listed_kj_per_mol": 36}
{"isomer": "O=C(/C=C/Cl)CC(F)F", "delta_h_relative_to_the_lowest_isomer_listed_kj_per_mol": 0}
{"isomer": "O=C=C(CCCl)C(F)F", "delta_h_relative_to_the_lowest_isomer_listed_kj_per_mol": 22}
{"isomer": "O=C[C@H](/C=C\\Cl)C(F)F", "delta_h_relative_to_the_lowest_isomer_listed_kj_per_mol": 29}

C5H5N (±1.2 kJ/mol):

{"isomer": "CC#C[C@H]1C=N1", "delta_h_relative_to_the_lowest_isomer_listed_kj_per_mol": 231}
{"isomer": "C=CC(=C)C#N", "delta_h_relative_to_the_lowest_isomer_listed_kj_per_mol": 0}
{"isomer": "N#C[C@H]1C=CC1", "delta_h_relative_to_the_lowest_isomer_listed_kj_per_mol": 52}
{"isomer": "C#CC[C@H]1C=N1", "delta_h_relative_to_the_lowest_isomer_listed_kj_per_mol": 248}